## Calculated reaction enthalpies from bond strengths (isolated molecules, 298.15 K, bond dissociation enthalpies in kJ/mol, ±2 kJ/mol)

CC(C)(C)COC(=O)c1cccc(CO)c1 + C (methane) -> CCC(C)(C)C + O=C(O)c1cccc(CO)c1
Broken: C-O in CC(C)(C)COC(=O)c1cccc(CO)c1 381.1, C-H in C (methane) 438.0
Formed: C-C in CCC(C)(C)C 373.2, O-H in O=C(O)c1cccc(CO)c1 458.5
ΔH = 819.1 - 831.7 = -12.6 kJ/mol

C=CC=O (acrolein) + ClCl (chlorine) -> O=CC=CCl + Cl (hydrogen chloride)
Broken: C-H in C=CC=O (acrolein) 468.3, Cl-Cl in ClCl (chlorine) 242.0
Formed: C-Cl in O=CC=CCl 397.8, H-Cl in Cl (hydrogen chloride) 431.1
ΔH = 710.3 - 828.9 = -118.6 kJ/mol